Geometry (computed, gas phase, Å, at the energy minimum)

29
C11H16O2
H 1.9595 2.3735 -0.2509
C 0.0563 -1.1588 -0.3900
H -0.3436 2.1683 0.4050
C 0.9117 1.7743 -2.0001
O -1.9462 -2.1139 -1.3483
H 0.7504 -0.9719 -1.2124
H -1.6744 -0.5070 3.2288
C 0.2556 0.1871 2.6527
C 0.2566 1.2500 0.3801
C -0.9959 -0.5923 2.3779
H 0.6542 -1.5331 0.4401
H 2.0981 0.6664 -0.6171
H 0.7264 0.0599 3.6204
C -1.6924 -0.1102 1.1083
H -2.1909 0.8393 1.3171
H -2.4634 -0.8153 0.8009
H -0.8937 -4.1006 -1.1387
C 1.3051 1.1083 -3.0847
H -1.2496 0.4305 -0.9193
H 0.1785 2.5680 -2.1065
H -0.7518 -1.6576 2.3059
C 1.3994 1.5058 -0.6117
C 0.8056 1.0174 1.7637
H 0.9177 1.3441 -4.0650
O -0.2673 -3.4698 -0.7618
H 1.7041 1.5629 2.0323
C -0.8480 -2.2548 -0.8767
H 2.0349 0.3109 -3.0182
C -0.6970 0.1184 -0.0317
SMILES: C=CC[C@@H]1C=CCC[C@@H]1CC(=O)O

28
C10H17N
H -2.1139 -3.4052 -2.8536
H 0.9371 -0.4500 -1.1672
C 0.5797 2.0856 -0.6308
H -0.4048 3.6193 0.2919
H -0.6926 1.1445 0.8197
C 0.9918 -0.2395 2.4415
C -1.2066 -0.4696 -1.1970
H -2.0245 -0.5633 -0.4786
H -1.3599 0.4644 -1.7420
H -0.0371 -2.5421 0.0608
C 1.3412 0.8192 1.4065
C 0.1259 -0.3939 -0.4276
H -2.8708 -2.6669 -1.3374
C -1.2556 -1.6043 -2.1708
C 0.2322 -1.5834 0.4885
C 0.5793 -1.5175 1.7752
H 0.1840 0.1184 3.0878
H 1.8444 -0.4241 3.0977
N 0.5189 3.4333 -0.0769
C 0.2675 0.9339 0.3290
H 0.5757 -2.4224 2.3708
C -2.1238 -2.6133 -2.1190
H -0.1005 2.0577 -1.4818
H -0.5164 -1.5848 -2.9661
H 1.4926 1.7815 1.8984
H 1.5842 1.9351 -1.0354
H 1.1655 3.5360 0.6928
H 2.2866 0.5514 0.9235
SMILES: C=CC[C@@H]1C=CCC[C@H]1CN